Proton affinities (calculated, gas phase, 298.15 K, machine-learned potential, ±0.5 kcal/mol)

OC1CCN(Br)C1:

ion formed: atom; proton affinity (kcal/mol)
OC1CC[NH+](Br)C1: N; 217.1
[OH2+]C1CCN(Br)C1: O; 191.3

OC1CCN(C(F)(F)F)C1:

OC1CC[NH+](C(F)(F)F)C1: N; 208.7
[OH2+]C1CCN(C(F)(F)F)C1: O; 189.0